# Conformers, calculated (gas phase, atoms numbered as in the SMILES, hydrogens last, ±0.4 kJ/mol)

## NC[C@H]1CC[C@@H]([N+](=O)[O-])[C@@H](c2ccccc2)C1

conformer,shape,relative energy (kJ/mol)
1,H18-N1-C2-C3 74°; N1-C2-C3-C4 174°; C5-C6-N7-O8 -112°; C6-C10-C11-C12 87°; C2 on C3 equatorial; N7 on C6 axial; C11 on C10 equatorial,0.00
2,H18-N1-C2-C3 168°; N1-C2-C3-C4 63°; C5-C6-N7-O8 69°; C6-C10-C11-C12 -86°; C2 on C3 equatorial; N7 on C6 axial; C11 on C10 equatorial,0.14
3,H18-N1-C2-C3 -56°; N1-C2-C3-C4 176°; C5-C6-N7-O8 -110°; C6-C10-C11-C12 -87°; C2 on C3 equatorial; N7 on C6 axial; C11 on C10 equatorial,1.19
4,H18-N1-C2-C3 72°; N1-C2-C3-C4 -64°; C5-C6-N7-O8 -114°; C6-C10-C11-C12 93°; C2 on C3 equatorial; N7 on C6 axial; C11 on C10 equatorial,3.34

## NS(=O)(=O)[C@H]1CC[C@H]2COC[C@H]2C1

conformer,shape,relative energy (kJ/mol)
1,H14-N1-S2-O3 -2°; N1-S2-C5-C6 -63°; S2 on C5 equatorial; C9 on C8 axial; C11 on C12 equatorial,0.00
2,H14-N1-S2-O3 3°; N1-S2-C5-C6 176°; S2 on C5 equatorial; C9 on C8 axial; C11 on C12 equatorial,1.22
3,H14-N1-S2-O3 3°; N1-S2-C5-C6 62°; S2 on C5 equatorial; C9 on C8 axial; C11 on C12 equatorial,1.44
4,H14-N1-S2-O3 -1°; N1-S2-C5-C6 -179°,10.69
5,H14-N1-S2-O3 3°; N1-S2-C5-C6 58°,11.98

## NS(=O)(=O)[C@H]1CC[C@H]2COC[C@@H]2C1

conformer,shape,relative energy (kJ/mol)
1,H14-N1-S2-O3 0°; N1-S2-C5-C6 63°; S2 on C5 axial; C9 on C8 equatorial; C11 on C12 equatorial,0.00
2,H14-N1-S2-O3 5°; N1-S2-C5-C6 172°; S2 on C5 axial; C9 on C8 equatorial; C11 on C12 equatorial,0.60
3,H14-N1-S2-O3 4°; N1-S2-C5-C6 -60°; S2 on C5 axial; C9 on C8 equatorial; C11 on C12 equatorial,6.92
4,H14-N1-S2-O3 -175°; N1-S2-C5-C6 174°; S2 on C5 axial; C9 on C8 equatorial; C11 on C12 equatorial,7.83
5,H14-N1-S2-O3 128°; N1-S2-C5-C6 -180°,15.76

## NS(=O)(=O)[C@H]1CC[C@@H]2COC[C@@H]2C1

conformer,shape,relative energy (kJ/mol)
1,H14-N1-S2-O3 -130°; N1-S2-C5-C6 62°; S2 on C5 equatorial; C9 on C8 equatorial; C11 on C12 axial,0.00
2,H14-N1-S2-O3 128°; N1-S2-C5-C6 -62°; S2 on C5 equatorial; C9 on C8 equatorial; C11 on C12 axial,0.27
3,H14-N1-S2-O3 6°; N1-S2-C5-C6 170°; S2 on C5 axial; C9 on C8 axial; C11 on C12 equatorial,4.75
4,H14-N1-S2-O3 1°; N1-S2-C5-C6 61°; S2 on C5 axial; C9 on C8 axial; C11 on C12 equatorial,5.36
5,H14-N1-S2-O3 127°; N1-S2-C5-C6 -67°; S2 on C5 axial; C9 on C8 axial; C11 on C12 equatorial,12.97